Computed bond lengths and angles (gas phase, atoms numbered as in the SMILES, hydrogens last)

COC(=O)c1cc(C(=O)OC(N)=O)no1

| bond | length (Å) |
| --- | --- |
| C1-O2 | 1.436 |
| O2-C3 | 1.329 |
| C3=O4 | 1.203 |
| C3-C5 | 1.478 |
| C5:C6 | 1.355 |
| C6:C7 | 1.416 |
| C7-C8 | 1.483 |
| C8=O9 | 1.200 |
| C8-O10 | 1.353 |
| O10-C11 | 1.414 |
| C11-N12 | 1.339 |
| C11=O13 | 1.194 |
| C7:N14 | 1.315 |
| N14:O15 | 1.370 |
| O15:C5 | 1.349 |

| angle | value (degrees) |
| --- | --- |
| C1-O2-C3 | 114.2 |
| O2-C3-O4 | 125.8 |
| O2-C3-C5 | 112.0 |
| O4-C3-C5 | 122.2 |
| C3-C5-C6 | 130.1 |
| C3-C5-O15 | 119.5 |
| C6-C5-O15 | 110.4 |
| C5-C6-C7 | 102.7 |
| C6-C7-C8 | 128.8 |
| C6-C7-N14 | 112.2 |
| C8-C7-N14 | 119.0 |
| C7-C8-O9 | 124.5 |
| C7-C8-O10 | 108.4 |
| O9-C8-O10 | 127.1 |

CN[C@@]1(CCO)CC[C@@](Cl)(NC(=O)[C@@H]2CCC[C@H]2C)SC1

| bond | length (Å) |
| --- | --- |
| C1-N2 | 1.456 |
| N2-C3 | 1.462 |
| C3-C4 | 1.536 |
| C4-C5 | 1.523 |
| C5-O6 | 1.423 |
| C3-C7 | 1.532 |
| C7-C8 | 1.524 |
| C8-C9 | 1.523 |
| C9-Cl10 | 1.819 |
| C9-N11 | 1.446 |
| N11-C12 | 1.372 |
| C12=O13 | 1.218 |
| C12-C14 | 1.512 |
| C14-C15 | 1.544 |
| C15-C16 | 1.546 |
| C16-C17 | 1.529 |
| C17-C18 | 1.525 |
| C18-C19 | 1.517 |
| C9-S20 | 1.810 |
| S20-C21 | 1.801 |
| C21-C3 | 1.541 |
| C18-C14 | 1.539 |

| angle | value (degrees) |
| --- | --- |
| C1-N2-C3 | 116.4 |
| N2-C3-C4 | 109.7 |
| N2-C3-C7 | 108.1 |
| N2-C3-C21 | 113.7 |
| C4-C3-C7 | 110.5 |
| C4-C3-C21 | 106.7 |
| C7-C3-C21 | 108.1 |
| C3-C4-C5 | 115.8 |
| C4-C5-O6 | 113.7 |
| C3-C7-C8 | 114.3 |
| C7-C8-C9 | 114.9 |
| C8-C9-Cl10 | 108.0 |
| C8-C9-N11 | 112.2 |
| C8-C9-S20 | 113.8 |